Computed conformers of CC(=O)Cc1ccc([S@@](C)=O)cc1 (isolated molecules, atoms numbered as in the SMILES, hydrogens last, ±0.004 eV)

conformer: shape | relative energy (eV)
1: C1-C2-C4-C5 79°; C2-C4-C5-C6 68°; C7-C8-S9-C10 78° | 0.000
2: C1-C2-C4-C5 -80°; C2-C4-C5-C6 -66°; C7-C8-S9-C10 76° | 0.000
3: C1-C2-C4-C5 78°; C2-C4-C5-C6 -109°; C7-C8-S9-C10 80° | 0.017
4: C1-C2-C4-C5 -165°; C2-C4-C5-C6 111°; C7-C8-S9-C10 -105° | 0.027